## Bond strengths, calculated (isolated molecules, 298.15 K, ±2 kJ/mol)

### COC1CCN([N+](=O)[O-])CC1

bond: radicals formed | bond dissociation enthalpy (kJ/mol)
N-N: COC1CC[N]CC1 + O=[N+][O-] | 203.3
C-O: methyl radical, [CH3] + [O]C1CCN([N+](=O)[O-])CC1 | 351.4
C-O: methoxy radical, C[O] + O=[N+]([O-])N1CC[CH]CC1 | 360.7
C-H: COC1C[CH]N([N+](=O)[O-])CC1 + hydrogen atom, [H] | 391.0
C-H: CO[C]1CCN([N+](=O)[O-])CC1 + hydrogen atom, [H] | 401.4
C-H: [CH2]OC1CCN([N+](=O)[O-])CC1 + hydrogen atom, [H] | 401.9
C-H: COC1[CH]CN([N+](=O)[O-])CC1 + hydrogen atom, [H] | 419.9

### C1=CC(Cc2ccccc2)C=C1

C-C: [CH]1C=CC=C1 + benzyl radical, [CH2]c1ccccc1 | 248.1
C-H: C1=C[C](Cc2ccccc2)C=C1 + hydrogen atom, [H] | 332.2
C-H: [CH](c1ccccc1)C1C=CC=C1 + hydrogen atom, [H] | 373.8
C-C: [CH2]C1C=CC=C1 + phenyl radical, [c]1ccccc1 | 433.4
C-H: [c]1ccccc1CC1C=CC=C1 + hydrogen atom, [H] | 470.2
C-H: [c]1cccc(CC2C=CC=C2)c1 + hydrogen atom, [H] | 470.6
C-H: [c]1ccc(CC2C=CC=C2)cc1 + hydrogen atom, [H] | 472.2
C-H: [C]1=CC(Cc2ccccc2)C=C1 + hydrogen atom, [H] | 482.1
C-H: [C]1=CC=CC1Cc1ccccc1 + hydrogen atom, [H] | 485.8

### O=C(NCF)Nc1ccc(Cl)cc1

C-N: O=[C]NCF + [NH]c1ccc(Cl)cc1 | 342.0
N-H: O=C([N]c1ccc(Cl)cc1)NCF + hydrogen atom, [H] | 381.3
C-N: O=[C]Nc1ccc(Cl)cc1 + [NH]CF | 391.8
C-N: [NH]C(=O)Nc1ccc(Cl)cc1 + [CH2]F | 399.1
C-Cl: O=C(NCF)Nc1cc[c]cc1 + chlorine atom, [Cl] | 407.6
C-H: O=C(N[CH]F)Nc1ccc(Cl)cc1 + hydrogen atom, [H] | 412.1
N-H: O=C([N]CF)Nc1ccc(Cl)cc1 + hydrogen atom, [H] | 431.0
C-N: [NH]C(=O)NCF + Clc1cc[c]cc1 | 445.4
C-F: [CH2]NC(=O)Nc1ccc(Cl)cc1 + fluorine atom, [F] | 461.4
C-H: O=C(NCF)Nc1[c]cc(Cl)cc1 + hydrogen atom, [H] | 473.6
C-H: O=C(NCF)Nc1c[c]c(Cl)cc1 + hydrogen atom, [H] | 479.7

### CN(C)C(CCN)CCC(C)(C)C

C-N: methyl radical, [CH3] + C[N]C(CCN)CCC(C)(C)C | 320.8
C-N: C[N]C + CC(C)(C)CC[CH]CCN | 321.1
C-C: CN(C)[CH]CCN + [CH2]CC(C)(C)C | 329.8
C-C: CN(C)[CH]CCC(C)(C)C + [CH2]CN | 334.8
C-C: [CH2]C(CCC(C)(C)C)N(C)C + [CH2]N | 341.8
C-C: [CH2]CC(CCN)N(C)C + tert-butyl radical, C[C](C)C | 356.6
C-N: [CH2]CC(CCC(C)(C)C)N(C)C + amino radical, [NH2] | 357.5
C-C: C[C](C)CCC(CCN)N(C)C + methyl radical, [CH3] | 361.3
C-C: [CH2]C(CCN)N(C)C + [CH2]C(C)(C)C | 367.8
C-H: CN(C)[C](CCN)CCC(C)(C)C + hydrogen atom, [H] | 384.0
C-H: CN(C)C(C[CH]N)CCC(C)(C)C + hydrogen atom, [H] | 384.3
C-H: [CH2]N(C)C(CCN)CCC(C)(C)C + hydrogen atom, [H] | 390.3
C-H: CN(C)C([CH]CC(C)(C)C)CCN + hydrogen atom, [H] | 408.5
C-H: CN(C)C([CH]CN)CCC(C)(C)C + hydrogen atom, [H] | 410.0
C-H: CN(C)C(C[CH]C(C)(C)C)CCN + hydrogen atom, [H] | 410.9
N-H: CN(C)C(CC[NH])CCC(C)(C)C + hydrogen atom, [H] | 416.0
C-H: [CH2]C(C)(C)CCC(CCN)N(C)C + hydrogen atom, [H] | 423.4